Computed enthalpies of homolysis (gas phase, 298.15 K, some bonds left out, ±0.5 kcal/mol)

**CP(C)C1CNC1=O**

bond  radicals formed                          enthalpy of homolysis (kcal/mol)
C-P   methyl radical ([CH3]) + C[P]C1CNC1=O    74.5
C-P   C[P]C + O=C1[CH]CN1                      75.6
C-H   CP(C)[C]1CNC1=O + hydrogen atom ([H])    94.7
C-H   CP(C)C1[CH]NC1=O + hydrogen atom ([H])   97.8
C-H   [CH2]P(C)C1CNC1=O + hydrogen atom ([H])  98.4
N-H   CP(C)C1C[N]C1=O + hydrogen atom ([H])    105.8

**NC(=O)CC(F)(F)F**

bond  radicals formed                           enthalpy of homolysis (kcal/mol)
C-C   N[C]=O + [CH2]C(F)(F)F                    87.6
C-C   [CH2]C(N)=O + F[C](F)F                    95.2
C-N   amino radical ([NH2]) + O=[C]CC(F)(F)F    100.1
C-H   NC(=O)[CH]C(F)(F)F + hydrogen atom ([H])  100.2
N-H   [NH]C(=O)CC(F)(F)F + hydrogen atom ([H])  113.8
C-F   NC(=O)C[C](F)F + fluorine atom ([F])      126.5

**COCC#CCOC**

bond  radicals formed                       enthalpy of homolysis (kcal/mol)
C-O   methoxy radical (C[O]) + [CH2]C#CCOC  72.4
C-O   methyl radical ([CH3]) + COCC#CC[O]   84.9
C-H   CO[CH]C#CCOC + hydrogen atom ([H])    85.0
C-H   [CH2]OCC#CCOC + hydrogen atom ([H])   97.0
C-C   [CH2]OC + [C]#CCOC                    119.2

**CC(C)(C)n1ccnc1**

bond  radicals formed                              enthalpy of homolysis (kcal/mol)
C-N   tert-butyl radical (C[C](C)C) + C1=CN=C[N]1  79.9
C-H   [CH2]C(C)(C)n1ccnc1 + hydrogen atom ([H])    102.2
C-H   CC(C)(C)n1[c]ncc1 + hydrogen atom ([H])      115.7
C-H   CC(C)(C)n1c[c]nc1 + hydrogen atom ([H])      116.4
C-H   CC(C)(C)n1[c]cnc1 + hydrogen atom ([H])      118.7